Proton affinities (calculated, gas phase, 298.15 K, ±0.7 kcal/mol):

**COC(=O)c1cccc(S(=O)(=O)NCC(C)C)c1**

| ion formed | atom | proton affinity (kcal/mol) |
| --- | --- | --- |
| COC(=[OH+])c1cccc(S(=O)(=O)NCC(C)C)c1 | O | 199.7 |
| COC(=O)c1cccc(S(=O)(=[OH+])NCC(C)C)c1 | O | 199.5 |
| C[OH+]C(=O)c1cccc(S(=O)(=O)NCC(C)C)c1 | O | 178.4 |

**COC(=O)c1cccc(S(=O)(=O)NCC(N)=O)c1**

| ion formed | atom | proton affinity (kcal/mol) |
| --- | --- | --- |
| COC(=O)c1cccc(S(=O)(=O)NCC(N)=[OH+])c1 | O | 215.0 |
| COC(=[OH+])c1cccc(S(=O)(=O)NCC(N)=O)c1 | O | 211.7 |

**COC(=O)c1cccc(S(=O)(=O)NCCl)c1**

| ion formed | atom | proton affinity (kcal/mol) |
| --- | --- | --- |
| COC(=[OH+])c1cccc(S(=O)(=O)NCCl)c1 | O | 200.7 |
| COC(=O)c1cccc(S(=O)(=[OH+])NCCl)c1 | O | 190.5 |
| C[OH+]C(=O)c1cccc(S(=O)(=O)NCCl)c1 | O | 177.9 |